Conformers of C1CN(C2CC2)C[C@@H](C2CC2)O1 (computed, isolated molecules, atoms numbered as in the SMILES, hydrogens last, from a machine-learned potential, ±0.4 kJ/mol)

conformer	shape	energy above the lowest (kJ/mol)
1	C2-N3-C4-C5 -152°; C7-C8-C9-C10 -87°; C4 on N3 equatorial; C9 on C8 equatorial	0.0
2	C2-N3-C4-C5 -84°; C7-C8-C9-C10 49°; C4 on N3 equatorial; C9 on C8 equatorial	8.3
3	C2-N3-C4-C5 73°; C7-C8-C9-C10 -86°; C4 on N3 equatorial; C9 on C8 equatorial	17.4
4	C2-N3-C4-C5 -21°; C7-C8-C9-C10 -87°; C4 on N3 equatorial; C9 on C8 equatorial	17.5
5	C2-N3-C4-C5 54°; C7-C8-C9-C10 51°; C4 on N3 equatorial; C9 on C8 equatorial	25.9